# Reaction enthalpies from bond strengths, computed (isolated molecules, 298.15 K, bond dissociation enthalpies in kJ/mol, ±2 kJ/mol)

CC(=NO)P(C)C + hydrogen sulfide, S → methanethiol, CS + CP(C)C=NO: ΔH 40.2 kJ/mol
  broken: C-C in CC(=NO)P(C)C 382.1, S-H in hydrogen sulfide, S 380.5
  formed: C-S in methanethiol, CS 311.1, C-H in CP(C)C=NO 411.3

CC(=NO)c1ccc(C)cc1 + chloromethane, CCl → CC(C)=NO + Cc1ccc(Cl)cc1: ΔH -2.5 kJ/mol
  broken: C-C in CC(=NO)c1ccc(C)cc1 460.7, C-Cl in chloromethane, CCl 349.7
  formed: C-C in CC(C)=NO 406.1, C-Cl in Cc1ccc(Cl)cc1 406.8

CC(=NO)c1ccco1 + chloromethane, CCl → methane, C + CC(=NO)c1ccc(Cl)o1: ΔH -10.6 kJ/mol
  broken: H-C in CC(=NO)c1ccco1 500.7, C-Cl in chloromethane, CCl 349.7
  formed: H-C in methane, C 438.0, C-Cl in CC(=NO)c1ccc(Cl)o1 423.0